Conformers of COS(=O)(=O)c1cccc(Oc2ccccc2)c1, computed (gas phase, atoms numbered as in the SMILES, hydrogens last, machine-learned potential, ±0.4 kJ/mol)

| conformer | shape | energy above the lowest (kJ/mol) |
| --- | --- | --- |
| 1 | C1-O2-S3-O4 42°; O2-S3-C6-C7 106°; C9-C10-O11-C12 162°; C10-O11-C12-C13 128° | 0.0 |
| 2 | C1-O2-S3-O4 -42°; O2-S3-C6-C7 -109°; C9-C10-O11-C12 176°; C10-O11-C12-C13 94° | 0.0 |
| 3 | C1-O2-S3-O4 -40°; O2-S3-C6-C7 82°; C9-C10-O11-C12 -161°; C10-O11-C12-C13 -120° | 0.5 |
| 4 | C1-O2-S3-O4 -42°; O2-S3-C6-C7 -105°; C9-C10-O11-C12 -33°; C10-O11-C12-C13 133° | 1.8 |
| 5 | C1-O2-S3-O4 65°; O2-S3-C6-C7 87°; C9-C10-O11-C12 157°; C10-O11-C12-C13 -51° | 5.1 |